# Enthalpies of homolysis (computed, isolated molecules, 298.15 K, some bonds left out, ±2 kJ/mol)

## C[Si](C)(C)C1NC1c1ccco1

bond: radicals formed | enthalpy of homolysis (kJ/mol)
- C-Si: methyl radical ([CH3]) + C[Si](C)C1NC1c1ccco1 | 389
- C-Si: C[Si](C)C + [CH]1NC1c1ccco1 | 398
- C-C: C[Si](C)(C)C1[CH]N1 + [c]1ccco1 | 497
- C-H: [CH2][Si](C)(C)C1NC1c1ccco1 + hydrogen atom ([H]) | 424
- C-H: C[Si](C)(C)[C]1NC1c1ccco1 + hydrogen atom ([H]) | 406
- N-H: C[Si](C)(C)C1[N]C1c1ccco1 + hydrogen atom ([H]) | 388
- C-H: C[Si](C)(C)C1N[C]1c1ccco1 + hydrogen atom ([H]) | 400
- C-H: C[Si](C)(C)C1NC1c1[c]cco1 + hydrogen atom ([H]) | 503
- C-H: C[Si](C)(C)C1NC1c1c[c]co1 + hydrogen atom ([H]) | 501
- C-H: C[Si](C)(C)C1NC1c1cc[c]o1 + hydrogen atom ([H]) | 502

## ClC1NC1C1CCC1

- C-Cl: chlorine atom ([Cl]) + [CH]1NC1C1CCC1 | 379
- C-C: ClC1[CH]N1 + [CH]1CCC1 | 414
- C-H: Cl[C]1NC1C1CCC1 + hydrogen atom ([H]) | 429
- N-H: ClC1[N]C1C1CCC1 + hydrogen atom ([H]) | 406
- C-H: ClC1N[C]1C1CCC1 + hydrogen atom ([H]) | 428
- C-H: ClC1NC1[C]1CCC1 + hydrogen atom ([H]) | 408
- C-H: ClC1NC1C1[CH]CC1 + hydrogen atom ([H]) | 423
- C-H: ClC1NC1C1C[CH]C1 + hydrogen atom ([H]) | 420

## ClC1NC1c1cccs1

- C-Cl: chlorine atom ([Cl]) + [CH]1NC1c1cccs1 | 378
- C-C: ClC1[CH]N1 + [c]1cccs1 | 484
- C-H: Cl[C]1NC1c1cccs1 + hydrogen atom ([H]) | 436
- N-H: ClC1[N]C1c1cccs1 + hydrogen atom ([H]) | 411
- C-H: ClC1N[C]1c1cccs1 + hydrogen atom ([H]) | 398
- C-H: ClC1NC1c1[c]ccs1 + hydrogen atom ([H]) | 490
- C-H: ClC1NC1c1c[c]cs1 + hydrogen atom ([H]) | 484
- C-H: ClC1NC1c1cc[c]s1 + hydrogen atom ([H]) | 494

## ClCC1NC1c1ccco1

- C-Cl: chlorine atom ([Cl]) + [CH2]C1NC1c1ccco1 | 344
- C-C: [CH2]Cl + [CH]1NC1c1ccco1 | 396
- C-C: ClCC1[CH]N1 + [c]1ccco1 | 497
- C-H: Cl[CH]C1NC1c1ccco1 + hydrogen atom ([H]) | 403
- C-H: ClC[C]1NC1c1ccco1 + hydrogen atom ([H]) | 440
- N-H: ClCC1[N]C1c1ccco1 + hydrogen atom ([H]) | 408
- C-H: ClCC1N[C]1c1ccco1 + hydrogen atom ([H]) | 406
- C-H: ClCC1NC1c1[c]cco1 + hydrogen atom ([H]) | 504
- C-H: ClCC1NC1c1c[c]co1 + hydrogen atom ([H]) | 502
- C-H: ClCC1NC1c1cc[c]o1 + hydrogen atom ([H]) | 503

## FC(F)(F)C1NC1Br

- C-F: fluorine atom ([F]) + F[C](F)C1NC1Br | 526
- C-C: F[C](F)F + BrC1[CH]N1 | 434
- C-Br: FC(F)(F)C1[CH]N1 + bromine atom ([Br]) | 310
- C-H: FC(F)(F)[C]1NC1Br + hydrogen atom ([H]) | 445
- N-H: FC(F)(F)C1[N]C1Br + hydrogen atom ([H]) | 410
- C-H: FC(F)(F)C1N[C]1Br + hydrogen atom ([H]) | 433

## FC(F)(F)OC1NC1[SiH3]

- C-F: fluorine atom ([F]) + F[C](F)OC1NC1[SiH3] | 535
- C-O: [O]C(F)(F)F + [SiH3]C1[CH]N1 | 439
- C-Si: FC(F)(F)OC1[CH]N1 + [SiH3] | 376
- C-H: FC(F)(F)O[C]1NC1[SiH3] + hydrogen atom ([H]) | 437
- N-H: FC(F)(F)OC1[N]C1[SiH3] + hydrogen atom ([H]) | 398
- C-H: FC(F)(F)OC1N[C]1[SiH3] + hydrogen atom ([H]) | 409
- Si-H: FC(F)(F)OC1NC1[SiH2] + hydrogen atom ([H]) | 385

## FC(F)(F)c1ccc(C2NC2Br)cc1

- C-F: fluorine atom ([F]) + F[C](F)c1ccc(C2NC2Br)cc1 | 498
- C-C: F[C](F)F + BrC1NC1c1cc[c]cc1 | 463
- C-C: FC(F)(F)c1cc[c]cc1 + BrC1[CH]N1 | 467
- C-Br: FC(F)(F)c1ccc(C2[CH]N2)cc1 + bromine atom ([Br]) | 316
- C-H: FC(F)(F)c1[c]cc(C2NC2Br)cc1 + hydrogen atom ([H]) | 478
- C-H: FC(F)(F)c1c[c]c(C2NC2Br)cc1 + hydrogen atom ([H]) | 479
- C-H: FC(F)(F)c1ccc([C]2NC2Br)cc1 + hydrogen atom ([H]) | 403
- N-H: FC(F)(F)c1ccc(C2[N]C2Br)cc1 + hydrogen atom ([H]) | 407
- C-H: FC(F)(F)c1ccc(C2N[C]2Br)cc1 + hydrogen atom ([H]) | 430

## FC(F)C1NC1Oc1ccccc1

- C-F: fluorine atom ([F]) + F[CH]C1NC1Oc1ccccc1 | 494
- C-C: F[CH]F + [CH]1NC1Oc1ccccc1 | 416
- C-O: FC(F)C1[CH]N1 + phenoxy radical ([O]c1ccccc1) | 311
- C-O: [O]C1NC1C(F)F + phenyl radical ([c]1ccccc1) | 381
- C-H: F[C](F)C1NC1Oc1ccccc1 + hydrogen atom ([H]) | 423
- C-H: FC(F)[C]1NC1Oc1ccccc1 + hydrogen atom ([H]) | 443
- N-H: FC(F)C1[N]C1Oc1ccccc1 + hydrogen atom ([H]) | 415
- C-H: FC(F)C1N[C]1Oc1ccccc1 + hydrogen atom ([H]) | 429
- C-H: FC(F)C1NC1Oc1[c]cccc1 + hydrogen atom ([H]) | 473
- C-H: FC(F)C1NC1Oc1c[c]ccc1 + hydrogen atom ([H]) | 472
- C-H: FC(F)C1NC1Oc1cc[c]cc1 + hydrogen atom ([H]) | 476